Bond lengths and angles (calculated, isolated molecules, atoms numbered as in the SMILES, hydrogens last)

**N[C@@]12CCC[C@@]1(/N=N/c1ccccc1)CS[C@@H]2C(=O)[C@H]1CSCS1**

| bond | length (Å) |
| --- | --- |
| N1-C2 | 1.463 |
| C2-C3 | 1.525 |
| C3-C4 | 1.550 |
| C4-C5 | 1.554 |
| C5-C6 | 1.524 |
| C6-N7 | 1.492 |
| N7=N8 | 1.243 |
| N8-C9 | 1.426 |
| C9:C10 | 1.391 |
| C10:C11 | 1.390 |
| C11:C12 | 1.391 |
| C12:C13 | 1.395 |
| C13:C14 | 1.387 |
| C6-C15 | 1.512 |
| C15-S16 | 1.838 |
| S16-C17 | 1.841 |
| C17-C18 | 1.528 |
| C18=O19 | 1.211 |
| C18-C20 | 1.514 |
| C20-C21 | 1.529 |
| C21-S22 | 1.817 |
| S22-C23 | 1.826 |
| C23-S24 | 1.795 |
| C6-C2 | 1.535 |
| C14:C9 | 1.394 |
| S24-C20 | 1.810 |
| C17-C2 | 1.550 |

| angle | value (degrees) |
| --- | --- |
| N1-C2-C3 | 107.4 |
| N1-C2-C6 | 108.2 |
| N1-C2-C17 | 110.7 |
| C3-C2-C6 | 101.5 |
| C3-C2-C17 | 122.8 |
| C6-C2-C17 | 105.2 |
| C2-C3-C4 | 103.1 |
| C3-C4-C5 | 106.7 |
| C4-C5-C6 | 103.7 |
| C5-C6-N7 | 110.3 |
| C5-C6-C15 | 121.9 |
| C5-C6-C2 | 103.4 |
| N7-C6-C15 | 107.8 |
| N7-C6-C2 | 105.8 |

**N[C@@]12CCC[C@@H]1C[C@H]([C@@H](C(F)F)[C@@H]1CCNC1)CC2**

| bond | length (Å) |
| --- | --- |
| N1-C2 | 1.469 |
| C2-C3 | 1.547 |
| C3-C4 | 1.527 |
| C4-C5 | 1.526 |
| C5-C6 | 1.530 |
| C6-C7 | 1.523 |
| C7-C8 | 1.530 |
| C8-C9 | 1.540 |
| C9-C10 | 1.517 |
| C10-F11 | 1.365 |
| C10-F12 | 1.364 |
| C9-C13 | 1.528 |
| C13-C14 | 1.539 |
| C14-C15 | 1.548 |
| C15-N16 | 1.473 |
| N16-C17 | 1.461 |
| C8-C18 | 1.544 |
| C18-C19 | 1.529 |
| C6-C2 | 1.560 |
| C17-C13 | 1.534 |
| C19-C2 | 1.524 |

| angle | value (degrees) |
| --- | --- |
| N1-C2-C3 | 113.9 |
| N1-C2-C6 | 108.2 |
| N1-C2-C19 | 107.7 |
| C3-C2-C6 | 104.6 |
| C3-C2-C19 | 111.8 |
| C6-C2-C19 | 110.7 |
| C2-C3-C4 | 105.0 |
| C3-C4-C5 | 101.8 |
| C4-C5-C6 | 103.4 |
| C5-C6-C7 | 115.2 |
| C5-C6-C2 | 105.7 |
| C7-C6-C2 | 113.0 |
| C6-C7-C8 | 109.7 |
| C7-C8-C9 | 114.4 |